Computed bond dissociation enthalpies (isolated molecules, 298.15 K, some bonds left out, ±0.02 eV):

C#CCSCSC

{"bond": "C-C", "radicals_formed": "[C]#C + [CH2]SCSC", "bond_dissociation_enthalpy_ev": 5.096}
{"bond": "C-S", "radicals_formed": "C#C[CH2] + CSC[S]", "bond_dissociation_enthalpy_ev": 2.713}
{"bond": "C-S", "radicals_formed": "C#CC[S] + [CH2]SC", "bond_dissociation_enthalpy_ev": 3.001}
{"bond": "C-S", "radicals_formed": "C#CCS[CH2] + C[S]", "bond_dissociation_enthalpy_ev": 2.945}
{"bond": "C-S", "radicals_formed": "C#CCSC[S] + methyl radical, [CH3]", "bond_dissociation_enthalpy_ev": 3.242}
{"bond": "C-H", "radicals_formed": "[C]#CCSCSC + hydrogen atom, [H]", "bond_dissociation_enthalpy_ev": 5.781}
{"bond": "C-H", "radicals_formed": "C#C[CH]SCSC + hydrogen atom, [H]", "bond_dissociation_enthalpy_ev": 3.684}
{"bond": "C-H", "radicals_formed": "C#CCS[CH]SC + hydrogen atom, [H]", "bond_dissociation_enthalpy_ev": 3.960}
{"bond": "C-H", "radicals_formed": "C#CCSCS[CH2] + hydrogen atom, [H]", "bond_dissociation_enthalpy_ev": 4.099}

C=Cc1cccc(C(F)F)c1Br

{"bond": "C-C", "radicals_formed": "vinyl radical, [CH]=C + FC(F)c1ccc[c]c1Br", "bond_dissociation_enthalpy_ev": 5.049}
{"bond": "C-F", "radicals_formed": "C=Cc1cccc([CH]F)c1Br + fluorine atom, [F]", "bond_dissociation_enthalpy_ev": 4.632}
{"bond": "C-Br", "radicals_formed": "C=Cc1[c]c(C(F)F)ccc1 + bromine atom, [Br]", "bond_dissociation_enthalpy_ev": 3.464}
{"bond": "C-H", "radicals_formed": "[CH]=Cc1cccc(C(F)F)c1Br + hydrogen atom, [H]", "bond_dissociation_enthalpy_ev": 4.815}
{"bond": "C-H", "radicals_formed": "C=[C]c1cccc(C(F)F)c1Br + hydrogen atom, [H]", "bond_dissociation_enthalpy_ev": 4.457}
{"bond": "C-H", "radicals_formed": "C=Cc1[c]ccc(C(F)F)c1Br + hydrogen atom, [H]", "bond_dissociation_enthalpy_ev": 4.874}
{"bond": "C-H", "radicals_formed": "C=Cc1c[c]cc(C(F)F)c1Br + hydrogen atom, [H]", "bond_dissociation_enthalpy_ev": 4.922}
{"bond": "C-H", "radicals_formed": "C=Cc1cc[c]c(C(F)F)c1Br + hydrogen atom, [H]", "bond_dissociation_enthalpy_ev": 4.956}
{"bond": "C-H", "radicals_formed": "C=Cc1cccc([C](F)F)c1Br + hydrogen atom, [H]", "bond_dissociation_enthalpy_ev": 4.212}